**Computed conformers (isolated molecules, atoms numbered as in the SMILES, hydrogens last, machine-learned potential, ±0.4 kJ/mol)**

**CC(=O)O[C@@H]1C=C[C@H](CCl)C=C1**

| conformer | shape | ΔE (kJ/mol) |
| --- | --- | --- |
| 1 | C1-C2-O4-C5 179°; C2-O4-C5-C6 -79°; C7-C8-C9-Cl10 172° | 0.0 |
| 2 | C1-C2-O4-C5 -179°; C2-O4-C5-C6 -159°; C7-C8-C9-Cl10 -63° | 3.3 |
| 3 | C1-C2-O4-C5 180°; C2-O4-C5-C6 65°; C7-C8-C9-Cl10 65° | 7.0 |

**O=C[C@H]1[C@H](F)C[C@H](CSc2nnc(Cl)s2)C[C@H]1Cl**

| conformer | shape | ΔE (kJ/mol) |
| --- | --- | --- |
| 1 | O1-C2-C3-C4 163°; C6-C7-C8-S9 172°; C7-C8-S9-C10 -75°; C8-S9-C10-N11 -5°; C2 on C3 equatorial; F5 on C4 equatorial; C8 on C7 equatorial; Cl18 on C17 axial | 0.0 |
| 2 | O1-C2-C3-C4 166°; C6-C7-C8-S9 -62°; C7-C8-S9-C10 -96°; C8-S9-C10-N11 -2°; C2 on C3 equatorial; F5 on C4 equatorial; C8 on C7 equatorial; Cl18 on C17 axial | 2.5 |
| 3 | O1-C2-C3-C4 168°; C6-C7-C8-S9 62°; C7-C8-S9-C10 -96°; C8-S9-C10-N11 -4°; C2 on C3 equatorial; F5 on C4 equatorial; C8 on C7 equatorial; Cl18 on C17 axial | 3.2 |
| 4 | O1-C2-C3-C4 6°; C6-C7-C8-S9 171°; C7-C8-S9-C10 -76°; C8-S9-C10-N11 -3°; C2 on C3 axial; F5 on C4 axial; C8 on C7 axial; Cl18 on C17 equatorial | 5.0 |
| 5 | O1-C2-C3-C4 164°; C6-C7-C8-S9 172°; C7-C8-S9-C10 179°; C8-S9-C10-N11 -1°; C2 on C3 equatorial; F5 on C4 equatorial; C8 on C7 equatorial; Cl18 on C17 axial | 6.8 |

**O=C[C@H]1[C@H](F)C[C@@H](CSc2nnc(Cl)s2)C[C@H]1Cl**

| conformer | shape | ΔE (kJ/mol) |
| --- | --- | --- |
| 1 | O1-C2-C3-C4 163°; C6-C7-C8-S9 -72°; C7-C8-S9-C10 -76°; C8-S9-C10-N11 -2°; C2 on C3 equatorial; F5 on C4 equatorial; C8 on C7 axial; Cl18 on C17 axial | 0.0 |
| 2 | O1-C2-C3-C4 163°; C6-C7-C8-S9 -69°; C7-C8-S9-C10 100°; C8-S9-C10-N11 -1°; C2 on C3 equatorial; F5 on C4 equatorial; C8 on C7 axial; Cl18 on C17 axial | 0.5 |
| 3 | O1-C2-C3-C4 4°; C6-C7-C8-S9 -68°; C7-C8-S9-C10 -75°; C8-S9-C10-N11 -5° | 10.9 |
| 4 | O1-C2-C3-C4 8°; C6-C7-C8-S9 -62°; C7-C8-S9-C10 -76°; C8-S9-C10-N11 -5° | 11.6 |
| 5 | O1-C2-C3-C4 -7°; C6-C7-C8-S9 178°; C7-C8-S9-C10 64°; C8-S9-C10-N11 -75°; C2 on C3 equatorial; F5 on C4 equatorial; C8 on C7 axial; Cl18 on C17 axial | 14.5 |

**O=C[C@H]1[C@@H](Cl)C[C@H](CSc2nnc(Cl)s2)C[C@H]1F**

| conformer | shape | ΔE (kJ/mol) |
| --- | --- | --- |
| 1 | O1-C2-C3-C4 -164°; C6-C7-C8-S9 62°; C7-C8-S9-C10 -97°; C8-S9-C10-N11 0°; C2 on C3 equatorial; Cl5 on C4 axial; C8 on C7 equatorial; F18 on C17 axial | 0.0 |
| 2 | O1-C2-C3-C4 81°; C6-C7-C8-S9 176°; C7-C8-S9-C10 96°; C8-S9-C10-N11 2°; C2 on C3 equatorial; Cl5 on C4 axial; C8 on C7 equatorial; F18 on C17 axial | 1.8 |
| 3 | O1-C2-C3-C4 86°; C6-C7-C8-S9 62°; C7-C8-S9-C10 -96°; C8-S9-C10-N11 -2°; C2 on C3 equatorial; Cl5 on C4 axial; C8 on C7 equatorial; F18 on C17 axial | 2.0 |
| 4 | O1-C2-C3-C4 81°; C6-C7-C8-S9 67°; C7-C8-S9-C10 -179°; C8-S9-C10-N11 0°; C2 on C3 equatorial; Cl5 on C4 axial; C8 on C7 equatorial; F18 on C17 axial | 6.4 |
| 5 | O1-C2-C3-C4 -60°; C6-C7-C8-S9 64°; C7-C8-S9-C10 76°; C8-S9-C10-N11 3°; C2 on C3 axial; Cl5 on C4 equatorial; C8 on C7 axial; F18 on C17 equatorial | 6.9 |

**O=C[C@H]1[C@@H](Cl)C[C@@H](CSc2nnc(Cl)s2)C[C@H]1F**

| conformer | shape | ΔE (kJ/mol) |
| --- | --- | --- |
| 1 | O1-C2-C3-C4 -58°; C6-C7-C8-S9 -172°; C7-C8-S9-C10 76°; C8-S9-C10-N11 1°; C2 on C3 axial; Cl5 on C4 equatorial; C8 on C7 equatorial; F18 on C17 equatorial | 0.0 |
| 2 | O1-C2-C3-C4 -68°; C6-C7-C8-S9 63°; C7-C8-S9-C10 -93°; C8-S9-C10-N11 -10°; C2 on C3 axial; Cl5 on C4 equatorial; C8 on C7 equatorial; F18 on C17 equatorial | 5.6 |
| 3 | O1-C2-C3-C4 -50°; C6-C7-C8-S9 64°; C7-C8-S9-C10 94°; C8-S9-C10-N11 8°; C2 on C3 axial; Cl5 on C4 equatorial; C8 on C7 equatorial; F18 on C17 equatorial | 5.8 |
| 4 | O1-C2-C3-C4 -42°; C6-C7-C8-S9 -171°; C7-C8-S9-C10 -96°; C8-S9-C10-N11 -6°; C2 on C3 axial; Cl5 on C4 equatorial; C8 on C7 equatorial; F18 on C17 equatorial | 7.3 |
| 5 | O1-C2-C3-C4 -57°; C6-C7-C8-S9 -172°; C7-C8-S9-C10 179°; C8-S9-C10-N11 -1°; C2 on C3 axial; Cl5 on C4 equatorial; C8 on C7 equatorial; F18 on C17 equatorial | 8.8 |

**C=C[C@H](CC#N)N/C=C\c1ccccc1**

| conformer | shape | ΔE (kJ/mol) |
| --- | --- | --- |
| 1 | C1-C2-C3-C4 136°; C2-C3-C4-C5 -65°; C2-C3-N7-C8 -165°; C3-N7-C8-C9 -152°; C8-C9-C10-C11 -137° | 0.0 |
| 2 | C1-C2-C3-C4 -1°; C2-C3-C4-C5 -68°; C2-C3-N7-C8 -163°; C3-N7-C8-C9 -153°; C8-C9-C10-C11 -138° | 1.2 |
| 3 | C1-C2-C3-C4 -3°; C2-C3-C4-C5 177°; C2-C3-N7-C8 61°; C3-N7-C8-C9 154°; C8-C9-C10-C11 -45° | 1.8 |
| 4 | C1-C2-C3-C4 -122°; C2-C3-C4-C5 -64°; C2-C3-N7-C8 -66°; C3-N7-C8-C9 147°; C8-C9-C10-C11 138° | 2.6 |
| 5 | C1-C2-C3-C4 -111°; C2-C3-C4-C5 68°; C2-C3-N7-C8 -162°; C3-N7-C8-C9 155°; C8-C9-C10-C11 33° | 3.6 |